Electron affinities of radicals, calculated (isolated molecules, 298.15 K, ±2 kJ/mol)

radical: anion; electron affinity (kJ/mol)
C1C[N]C2CSOC2C1: C1C[N-]C2CSOC2C1; 127.7
[O]Nc1nnnn1C=O: O=Cn1nnnc1N[O-]; 249.6
O=Cn1nnnc1[N]O: O=Cn1nnnc1[N-]O; 293.9